Computed conformers of C[Si](C)(C)c1oncc1[C@@H](OC=O)c1cnns1 (isolated molecules, atoms numbered as in the SMILES, hydrogens last, from a machine-learned potential, ±0.4 kJ/mol)

conformer	shape	relative energy (kJ/mol)
1	C1-Si2-C5-O6 154°; C8-C9-C10-O11 -17°; C9-C10-O11-C12 -155°; C10-O11-C12-O13 1°; C9-C10-C14-C15 149°	0.0
2	C1-Si2-C5-O6 -130°; C8-C9-C10-O11 108°; C9-C10-O11-C12 -79°; C10-O11-C12-O13 -2°; C9-C10-C14-C15 -128°	0.7
3	C1-Si2-C5-O6 -3°; C8-C9-C10-O11 -41°; C9-C10-O11-C12 -151°; C10-O11-C12-O13 0°; C9-C10-C14-C15 161°	1.6
4	C1-Si2-C5-O6 129°; C8-C9-C10-O11 159°; C9-C10-O11-C12 -153°; C10-O11-C12-O13 0°; C9-C10-C14-C15 154°	2.8
5	C1-Si2-C5-O6 101°; C8-C9-C10-O11 -135°; C9-C10-O11-C12 -157°; C10-O11-C12-O13 2°; C9-C10-C14-C15 116°	5.8